Computed bond lengths and angles (isolated molecules, atoms numbered as in the SMILES, hydrogens last)

CO[C@](O)(COC(C)=O)c1ccc(Cl)cc1

bond	length (Å)
C1-O2	1.421
O2-C3	1.408
C3-O4	1.393
C3-C5	1.542
C5-O6	1.435
O6-C7	1.331
C7-C8	1.497
C7=O9	1.212
C3-C10	1.522
C10:C11	1.390
C11:C12	1.392
C12:C13	1.386
C13-Cl14	1.732
C13:C15	1.390
C15:C16	1.387
C16:C10	1.395
C1-H17	1.088
C1-H18	1.092
C1-H19	1.086
O4-H20	0.970
C5-H21	1.089
C5-H22	1.085
C8-H23	1.087
C8-H24	1.088
C8-H25	1.083
C11-H26	1.079
C12-H27	1.080
C15-H28	1.080
C16-H29	1.082

angle	value (degrees)
C1-O2-C3	114.0
O2-C3-O4	112.3
O2-C3-C5	105.0
O2-C3-C10	111.6
O4-C3-C5	112.4
O4-C3-C10	107.6
C5-C3-C10	107.9
C3-C5-O6	115.3
C5-O6-C7	118.2
O6-C7-C8	111.3
O6-C7-O9	124.1
C8-C7-O9	124.6
C3-C10-C11	121.5
C3-C10-C16	119.2

Br[C@H]1N[C@@H]1[C@@H]1CO1

bond	length (Å)
Br1-C2	1.910
C2-N3	1.445
N3-C4	1.469
C4-C5	1.491
C5-C6	1.461
C6-O7	1.435
C4-C2	1.470
O7-C5	1.427
C2-H8	1.079
N3-H9	1.017
C4-H10	1.082
C5-H11	1.084
C6-H12	1.083
C6-H13	1.081

angle	value (degrees)
Br1-C2-N3	117.0
Br1-C2-C4	121.1
N3-C2-C4	60.5
C2-N3-C4	60.6
N3-C4-C5	119.0
N3-C4-C2	58.9
C5-C4-C2	118.9
C4-C5-C6	120.7
C4-C5-O7	115.0
C6-C5-O7	59.6
C5-C6-O7	59.0
C6-O7-C5	61.4

O=C(O[C@]12C[C@H]([N+](=O)[O-])OCC[C@@H]1CCN2)c1nnsn1

bond	length (Å)
O1=C2	1.204
C2-O3	1.329
O3-C4	1.495
C4-C5	1.513
C5-C6	1.527
C6-N7	1.539
N7=O8	1.214
N7-O9	1.222
C6-O10	1.369
O10-C11	1.442
C11-C12	1.516
C12-C13	1.517
C13-C14	1.531
C14-C15	1.540
C15-N16	1.472
C2-C17	1.496
C17:N18	1.368
N18:N19	1.291
N19:S20	1.663
S20:N21	1.610
C13-C4	1.525
N21:C17	1.319
N16-C4	1.414
C5-H22	1.089
C5-H23	1.088
C6-H24	1.089
C11-H25	1.090
C11-H26	1.088
C12-H27	1.088
C12-H28	1.093
C13-H29	1.094
C14-H30	1.088
C14-H31	1.089
C15-H32	1.092
C15-H33	1.089
N16-H34	1.009

angle	value (degrees)
O1-C2-O3	126.8
O1-C2-C17	122.8
O3-C2-C17	110.4
C2-O3-C4	118.2
O3-C4-C5	107.5
O3-C4-C13	103.8
O3-C4-N16	113.4
C5-C4-C13	115.7
C5-C4-N16	113.7
C13-C4-N16	102.5
C4-C5-C6	117.0
C5-C6-N7	111.2
C5-C6-O10	117.7
N7-C6-O10	112.7